Conformers, calculated (gas phase, atoms numbered as in the SMILES, hydrogens last, machine-learned potential, ±0.1 kcal/mol)

C=CC[C@@H](CN)CCl:

conformer: shape, energy above the lowest (kcal/mol)
1: C1-C2-C3-C4 116°; C2-C3-C4-C5 172°; C3-C4-C5-N6 177°; C4-C5-N6-H17 -81°; C3-C4-C7-Cl8 -67°, 0.00
2: C1-C2-C3-C4 115°; C2-C3-C4-C5 174°; C3-C4-C5-N6 -173°; C4-C5-N6-H17 -165°; C3-C4-C7-Cl8 -60°, 0.22
3: C1-C2-C3-C4 -123°; C2-C3-C4-C5 56°; C3-C4-C5-N6 56°; C4-C5-N6-H17 158°; C3-C4-C7-Cl8 170°, 0.34
4: C1-C2-C3-C4 121°; C2-C3-C4-C5 175°; C3-C4-C5-N6 70°; C4-C5-N6-H17 -159°; C3-C4-C7-Cl8 -179°, 0.83
5: C1-C2-C3-C4 -110°; C2-C3-C4-C5 -60°; C3-C4-C5-N6 -169°; C4-C5-N6-H17 -172°; C3-C4-C7-Cl8 65°, 1.00

C=CC[C@@H](CN)CF:

1: C1-C2-C3-C4 115°; C2-C3-C4-C5 171°; C3-C4-C5-N6 -172°; C4-C5-N6-H17 -167°; C3-C4-C7-F8 -59°, 0.00
2: C1-C2-C3-C4 -117°; C2-C3-C4-C5 68°; C3-C4-C5-N6 67°; C4-C5-N6-H17 -160°; C3-C4-C7-F8 -177°, 0.02
3: C1-C2-C3-C4 -112°; C2-C3-C4-C5 180°; C3-C4-C5-N6 -170°; C4-C5-N6-H17 -166°; C3-C4-C7-F8 -54°, 0.41
4: C1-C2-C3-C4 113°; C2-C3-C4-C5 59°; C3-C4-C5-N6 174°; C4-C5-N6-H17 -80°; C3-C4-C7-F8 -68°, 0.94
5: C1-C2-C3-C4 115°; C2-C3-C4-C5 167°; C3-C4-C5-N6 54°; C4-C5-N6-H17 51°; C3-C4-C7-F8 -61°, 1.09

C=CC[C@@H](CN)CSC:

1: C1-C2-C3-C4 121°; C2-C3-C4-C5 176°; C3-C4-C5-N6 70°; C4-C5-N6-H18 -163°; C3-C4-C7-S8 -176°, 0.00
2: C1-C2-C3-C4 123°; C2-C3-C4-C5 170°; C3-C4-C5-N6 -154°; C4-C5-N6-H18 170°; C3-C4-C7-S8 178°, 0.66
3: C1-C2-C3-C4 -123°; C2-C3-C4-C5 59°; C3-C4-C5-N6 66°; C4-C5-N6-H18 -56°; C3-C4-C7-S8 -176°, 0.70
4: C1-C2-C3-C4 121°; C2-C3-C4-C5 167°; C3-C4-C5-N6 62°; C4-C5-N6-H18 -71°; C3-C4-C7-S8 173°, 0.73
5: C1-C2-C3-C4 115°; C2-C3-C4-C5 170°; C3-C4-C5-N6 -65°; C4-C5-N6-H18 -72°; C3-C4-C7-S8 -62°, 1.00

C=CC[C@@H](CN)Cc1ccc(C)cc1:

1: C1-C2-C3-C4 119°; C2-C3-C4-C5 166°; C3-C4-C5-N6 63°; C4-C5-N6-H23 169°; C3-C4-C7-C8 173°, 0.00
2: C1-C2-C3-C4 -112°; C2-C3-C4-C5 168°; C3-C4-C5-N6 63°; C4-C5-N6-H23 168°; C3-C4-C7-C8 174°, 0.63
3: C1-C2-C3-C4 -120°; C2-C3-C4-C5 -59°; C3-C4-C5-N6 -56°; C4-C5-N6-H23 -56°; C3-C4-C7-C8 62°, 0.67
4: C1-C2-C3-C4 121°; C2-C3-C4-C5 -56°; C3-C4-C5-N6 -56°; C4-C5-N6-H23 78°; C3-C4-C7-C8 171°, 0.69
5: C1-C2-C3-C4 120°; C2-C3-C4-C5 171°; C3-C4-C5-N6 -66°; C4-C5-N6-H23 -59°; C3-C4-C7-C8 172°, 0.70